**Heats of reaction (computed, gas phase, 298.15 K, from a machine-learned potential, ±0.03 eV)**

reaction                                                                            type                                reaction enthalpy (eV)  ΔG (eV)  log10 K
CC(C)c1ccc(S)nc1 + C (methane) = CCC (propane) + Cc1ccc(S)nc1                       exchange of groups with methane     0.170                   0.070    -1.2
CC(C)c1ccc(S)nc1 + ClCl (chlorine) = CC(C)(Cl)c1ccc(S)nc1 + Cl (hydrogen chloride)  chlorination of a saturated carbon  -1.337                  -1.285   21.7
CC(C)c1ccc(S)nc1 + ClCl (chlorine) = CC(C)c1ccc(S)nc1Cl + Cl (hydrogen chloride)    chlorination of the aromatic ring   -1.301                  -1.274   21.5
CC(C)c1ccc(S)nc1 + C (methane) = CC (ethane) + CCc1ccc(S)nc1                        exchange of groups with methane     0.172                   0.119    -2.0